Bonds broken and formed, calculated (gas phase, 298.15 K, bond dissociation enthalpies in kJ/mol, ±3 kJ/mol)

C=Cc1cccc2cc(OC)[nH]c12 + chlorine, ClCl → C=Cc1cccc2cc(OCCl)[nH]c12 + hydrogen chloride, Cl: ΔH -121.3 kJ/mol
  broken: C-H in C=Cc1cccc2cc(OC)[nH]c12 414.0, Cl-Cl in chlorine, ClCl 242.0
  formed: C-Cl in C=Cc1cccc2cc(OCCl)[nH]c12 346.2, H-Cl in hydrogen chloride, Cl 431.1